**Bond dissociation enthalpy by substituent, calculated (isolated molecules, 298.15 K, ±0.6 kcal/mol)**

| substituent | molecule | product | bond dissociation enthalpy (kcal/mol) |
| --- | --- | --- | --- |
| carbamoyl | NC(=O)c1cccc(NC(=O)CF)c1 | NC(=O)c1[c]ccc(NC(=O)CF)c1 + [H] | 111.9 |
| dimethylamino | CN(C)c1cccc(NC(=O)CF)c1 | CN(C)c1[c]ccc(NC(=O)CF)c1 + [H] | 112.0 |
| acetyl | CC(=O)c1cccc(NC(=O)CF)c1 | CC(=O)c1[c]ccc(NC(=O)CF)c1 + [H] | 112.7 |
| ethyl | CCc1cccc(NC(=O)CF)c1 | CCc1[c]ccc(NC(=O)CF)c1 + [H] | 113.3 |
| methyl | Cc1cccc(NC(=O)CF)c1 | Cc1[c]ccc(NC(=O)CF)c1 + [H] | 113.3 |
| hydroxymethyl | O=C(CF)Nc1cccc(CO)c1 | O=C(CF)Nc1cc[c]c(CO)c1 + [H] | 113.4 |
| H | O=C(CF)Nc1ccccc1 | O=C(CF)Nc1cc[c]cc1 + [H] | 113.5 |
| mercapto | O=C(CF)Nc1cccc(S)c1 | O=C(CF)Nc1cc[c]c(S)c1 + [H] | 114.0 |
| methoxy | COc1cccc(NC(=O)CF)c1 | COc1[c]ccc(NC(=O)CF)c1 + [H] | 114.1 |
| formyl | O=Cc1cccc(NC(=O)CF)c1 | O=Cc1[c]ccc(NC(=O)CF)c1 + [H] | 114.2 |
| trifluoromethyl | O=C(CF)Nc1cccc(C(F)(F)F)c1 | O=C(CF)Nc1cc[c]c(C(F)(F)F)c1 + [H] | 114.9 |
| fluoro | O=C(CF)Nc1cccc(F)c1 | O=C(CF)Nc1cc[c]c(F)c1 + [H] | 116.0 |

| substituent | molecule | product | bond dissociation enthalpy (kcal/mol) |
| --- | --- | --- | --- |
| tert-butyl | CC(C)(C)C(N)C(=O)NCCl | CC(C)(C)C([NH])C(=O)NCCl + [H] | 100.1 |
| ethyl | CCC(N)C(=O)NCCl | CCC([NH])C(=O)NCCl + [H] | 100.2 |
| isopropyl | CC(C)C(N)C(=O)NCCl | CC(C)C([NH])C(=O)NCCl + [H] | 100.3 |
| methyl | CC(N)C(=O)NCCl | CC([NH])C(=O)NCCl + [H] | 100.8 |
| methoxy | COC(N)C(=O)NCCl | COC([NH])C(=O)NCCl + [H] | 101.0 |
| phenyl | NC(C(=O)NCCl)c1ccccc1 | [NH]C(C(=O)NCCl)c1ccccc1 + [H] | 101.5 |
| carbamoyl | NC(=O)C(N)C(=O)NCCl | [NH]C(C(N)=O)C(=O)NCCl + [H] | 101.5 |
| methylsulfonyl | CS(=O)(=O)C(N)C(=O)NCCl | CS(=O)(=O)C([NH])C(=O)NCCl + [H] | 102.6 |
| acetyl | CC(=O)C(N)C(=O)NCCl | CC(=O)C([NH])C(=O)NCCl + [H] | 102.6 |
| acetamido | CC(=O)NC(N)C(=O)NCCl | CC(=O)NC([NH])C(=O)NCCl + [H] | 103.8 |
| bromo | NC(Br)C(=O)NCCl | [NH]C(Br)C(=O)NCCl + [H] | 104.7 |
| chloro | NC(Cl)C(=O)NCCl | [NH]C(Cl)C(=O)NCCl + [H] | 106.3 |

| substituent | molecule | product | bond dissociation enthalpy (kcal/mol) |
| --- | --- | --- | --- |
| H | 3-chloropyridine, Clc1cccnc1 | Clc1c[c]cnc1 + [H] | 113.2 |
| methyl | Cc1ncccc1Cl | Cc1nc[c]cc1Cl + [H] | 113.4 |
| formyl | O=Cc1ncccc1Cl | O=Cc1nc[c]cc1Cl + [H] | 113.6 |
| ethynyl | C#Cc1ncccc1Cl | C#Cc1nc[c]cc1Cl + [H] | 113.6 |
| aminomethyl | NCc1ncccc1Cl | NCc1nc[c]cc1Cl + [H] | 113.6 |
| trifluoromethyl | FC(F)(F)c1ncccc1Cl | FC(F)(F)c1nc[c]cc1Cl + [H] | 113.8 |
| bromo | Clc1cccnc1Br | Clc1c[c]cnc1Br + [H] | 114.1 |
| mercapto | Sc1ncccc1Cl | Sc1nc[c]cc1Cl + [H] | 114.1 |
| carboxy | O=C(O)c1ncccc1Cl | O=C(O)c1nc[c]cc1Cl + [H] | 114.2 |
| nitroamino | O=[N+]([O-])Nc1ncccc1Cl | O=[N+]([O-])Nc1nc[c]cc1Cl + [H] | 114.3 |
| dimethoxyphosphoryloxy | COP(=O)(OC)Oc1ncccc1Cl | COP(=O)(OC)Oc1nc[c]cc1Cl + [H] | 114.8 |
| phosphonooxy | O=P(O)(O)Oc1ncccc1Cl | O=P(O)(O)Oc1nc[c]cc1Cl + [H] | 115.4 |